# Vibrations (calculated, gas phase, harmonic)

## CC(C)c1cccc([N+](=O)[O-])n1, C8H10N2O2

Harmonic vibrations (cm^-1): 24, 36, 116, 138, 166, 231, 257, 280, 316, 318, 396, 440, 468, 516, 584, 607, 674, 754, 763, 794, 840, 886, 932, 936, 939, 980, 1009, 1015, 1088, 1116, 1138, 1166, 1185, 1194, 1248, 1296, 1347, 1382, 1390, 1400, 1417, 1461, 1492, 1493, 1500, 1509, 1525, 1608, 1610, 1661, 3038, 3039, 3045, 3115, 3118, 3125, 3129, 3196, 3211, 3254
Zero-point energy: 109.9 kcal/mol
Entropy at 298.15 K (vibrations below 60 cm^-1 counted as 60): 434.3 J/(mol K)
Rotational constants (GHz): 1.539, 0.674, 0.521

## SC=C=CBr, C3H3BrS

Harmonic vibrations (cm^-1): 74, 158, 226, 275, 412, 498, 666, 713, 721, 852, 972, 1118, 1223, 1349, 2003, 2708, 3173, 3215
Zero-point energy: 29.1 kcal/mol
Entropy at 298.15 K (vibrations below 60 cm^-1 counted as 60): 344.8 J/(mol K)
Rotational constants (GHz): 10.633, 0.738, 0.713

## C=CO[C@H](/C=C/C)C(C)=O, C8H12O2

Harmonic vibrations (cm^-1): 57, 76, 109, 134, 134, 142, 184, 205, 262, 281, 299, 346, 443, 533, 565, 621, 694, 718, 762, 835, 852, 909, 987, 992, 1000, 1004, 1012, 1043, 1071, 1124, 1148, 1234, 1262, 1287, 1316, 1330, 1356, 1366, 1394, 1420, 1452, 1471, 1481, 1490, 1501, 1679, 1727, 1776, 3036, 3043, 3052, 3098, 3123, 3126, 3162, 3168, 3178, 3178, 3210, 3272
Zero-point energy: 115.4 kcal/mol
Entropy at 298.15 K (vibrations below 60 cm^-1 counted as 60): 443.0 J/(mol K)
Rotational constants (GHz): 1.843, 0.899, 0.719

## CC(C)(C)C[C@H](O)COS(C)(=O)=O, C8H18O4S

Harmonic vibrations (cm^-1): 34, 40, 75, 109, 137, 168, 197, 227, 236, 262, 276, 298, 300, 304, 334, 343, 370, 379, 410, 428, 455, 468, 523, 536, 548, 650, 736, 779, 815, 863, 919, 931, 950, 954, 963, 984, 998, 1004, 1022, 1052, 1076, 1110, 1154, 1200, 1204, 1242, 1289, 1291, 1302, 1341, 1355, 1364, 1388, 1401, 1402, 1406, 1414, 1430, 1462, 1464, 1475, 1481, 1487, 1494, 1497, 1499, 1513, 1517, 1528, 2991, 3016, 3020, 3022, 3028, 3067, 3068, 3085, 3091, 3095, 3098, 3103, 3110, 3143, 3145, 3174, 3185, 3772
Zero-point energy: 167.4 kcal/mol
Entropy at 298.15 K (vibrations below 60 cm^-1 counted as 60): 507.0 J/(mol K)
Rotational constants (GHz): 1.528, 0.355, 0.347